Deprotonation enthalpies, computed (gas phase, 298.15 K, ±0.02 eV):

NC(=O)n1cnnc1Br:

ion formed: atom; deprotonation enthalpy (eV)
[NH-]C(=O)n1cnnc1Br: N; 14.426

NC(=O)n1cnnc1N:

[NH-]C(=O)n1cnnc1N: N; 14.385
[NH-]c1nncn1C(N)=O: N; 14.603

NC(=O)n1nccn1:

[NH-]C(=O)n1nccn1: N; 15.112